Reaction enthalpies from bond strengths (calculated, isolated molecules, 298.15 K, bond dissociation enthalpies in kJ/mol, from a machine-learned potential, ±3 kJ/mol)

CSC1CCC(c2ccccc2)CC1 + hydrogen sulfide, S -> thiophenol, Sc1ccccc1 + methylthiocyclohexane, CSC1CCCCC1
Broken: C-C in CSC1CCC(c2ccccc2)CC1 427.2, S-H in hydrogen sulfide, S 380.5
Formed: C-S in thiophenol, Sc1ccccc1 366.4, C-H in methylthiocyclohexane, CSC1CCCCC1 415.0
ΔH = 807.7 - 781.4 = 26.3 kJ/mol